Computed reaction enthalpies from bond strengths (isolated molecules, 298.15 K, bond dissociation enthalpies in kJ/mol, ±2 kJ/mol)

NC(=O)c1cocc1O + Cl (hydrogen chloride) -> NC(=O)Cl + Oc1ccoc1; broken C-C in NC(=O)c1cocc1O 478, Cl-H in Cl (hydrogen chloride) 431; formed C-Cl in NC(=O)Cl 353, C-H in Oc1ccoc1 504; ΔH 909 - 857 = 52 kJ/mol

CC(C)CC(=O)OCCc1ccccc1 + O (water) -> O=C(O)OCCc1ccccc1 + CC(C)C (isobutane); broken C-C in CC(C)CC(=O)OCCc1ccccc1 396, O-H in O (water) 496; formed C-O in O=C(O)OCCc1ccccc1 468, C-H in CC(C)C (isobutane) 426; ΔH 892 - 894 = -2 kJ/mol